# Bond lengths and angles (computed, gas phase, atoms numbered as in the SMILES, hydrogens last)

## O=C(OCOC(F)(F)F)[C@@H]1[C@@H](F)CN1C(F)(F)NO

| bond | length (Å) |
| --- | --- |
| O1=C2 | 1.201 |
| C2-O3 | 1.352 |
| O3-C4 | 1.414 |
| C4-O5 | 1.409 |
| O5-C6 | 1.351 |
| C6-F7 | 1.336 |
| C6-F8 | 1.331 |
| C6-F9 | 1.316 |
| C2-C10 | 1.503 |
| C10-C11 | 1.541 |
| C11-F12 | 1.364 |
| C11-C13 | 1.532 |
| C13-N14 | 1.480 |
| N14-C15 | 1.405 |
| C15-F16 | 1.372 |
| C15-F17 | 1.351 |
| C15-N18 | 1.421 |
| N18-O19 | 1.415 |
| N14-C10 | 1.463 |

| angle | value (degrees) |
| --- | --- |
| O1-C2-O3 | 123.9 |
| O1-C2-C10 | 126.8 |
| O3-C2-C10 | 109.2 |
| C2-O3-C4 | 115.6 |
| O3-C4-O5 | 110.9 |
| C4-O5-C6 | 115.8 |
| O5-C6-F7 | 111.8 |
| O5-C6-F8 | 112.6 |
| O5-C6-F9 | 107.9 |
| F7-C6-F8 | 106.9 |
| F7-C6-F9 | 108.7 |
| F8-C6-F9 | 108.9 |
| C2-C10-C11 | 117.9 |
| C2-C10-N14 | 115.7 |

## O=C(OCOC(F)(F)F)[C@@H]1[C@H](F)CN1C(F)(F)NO

| bond | length (Å) |
| --- | --- |
| O1=C2 | 1.194 |
| C2-O3 | 1.360 |
| O3-C4 | 1.398 |
| C4-O5 | 1.425 |
| O5-C6 | 1.343 |
| C6-F7 | 1.332 |
| C6-F8 | 1.317 |
| C6-F9 | 1.340 |
| C2-C10 | 1.505 |
| C10-C11 | 1.542 |
| C11-F12 | 1.375 |
| C11-C13 | 1.531 |
| C13-N14 | 1.481 |
| N14-C15 | 1.405 |
| C15-F16 | 1.369 |
| C15-F17 | 1.352 |
| C15-N18 | 1.418 |
| N18-O19 | 1.416 |
| N14-C10 | 1.463 |

| angle | value (degrees) |
| --- | --- |
| O1-C2-O3 | 124.6 |
| O1-C2-C10 | 126.5 |
| O3-C2-C10 | 108.9 |
| C2-O3-C4 | 115.2 |
| O3-C4-O5 | 106.5 |
| C4-O5-C6 | 115.0 |
| O5-C6-F7 | 112.8 |
| O5-C6-F8 | 108.2 |
| O5-C6-F9 | 111.8 |
| F7-C6-F8 | 108.7 |
| F7-C6-F9 | 106.7 |
| F8-C6-F9 | 108.6 |
| C2-C10-C11 | 116.7 |
| C2-C10-N14 | 114.9 |